# Conformers, computed (isolated molecules, atoms numbered as in the SMILES, hydrogens last, from a machine-learned potential, ±0.1 kcal/mol)

## CC(=O)Nc1nocc1Cl

conformer,shape,ΔE (kcal/mol)
1,C1-C2-N4-C5 -1°; C2-N4-C5-N6 1°,0.00
2,C1-C2-N4-C5 -178°; C2-N4-C5-N6 -1°,3.26

## CC(C)[C@@H](Br)CO

conformer,shape,ΔE (kcal/mol)
1,C1-C2-C4-Br5 63°; C2-C4-C6-O7 170°; C4-C6-O7-H18 62°,0.00
2,C1-C2-C4-Br5 -172°; C2-C4-C6-O7 -54°; C4-C6-O7-H18 -62°,0.13
3,C1-C2-C4-Br5 65°; C2-C4-C6-O7 -68°; C4-C6-O7-H18 -58°,1.09
4,C1-C2-C4-Br5 62°; C2-C4-C6-O7 164°; C4-C6-O7-H18 164°,2.71
5,C1-C2-C4-Br5 -174°; C2-C4-C6-O7 -50°; C4-C6-O7-H18 -162°,2.73